**Computed reaction energies (isolated molecules, 298.15 K, ±0.6 kcal/mol)**

reaction: type; ΔH (kcal/mol); ΔG (kcal/mol)
CS(=O)C1C=CCC1 + hydrogen bromide (Br) = CS(=O)C1CCC(Br)C1: addition of hydrogen bromide to the C=C bond; -17.3; -6.1
C=C(C=CBr)C(=O)O + bromine (BrBr) = C=C(C(=O)O)C(Br)C(Br)Br: addition of bromine to the C=C bond; -21.7; -9.8